Calculated electron affinities of radicals (isolated molecules, 298.15 K, ±3 kJ/mol)

radical: anion; electron affinity (kJ/mol)
- CC(=O)O[C](NC(=O)c1ccccc1)C(C)=O: CC(=O)O[C-](NC(=O)c1ccccc1)C(C)=O; 189.4
- [CH2]S(=O)(=O)c1csc(N)n1: [CH2-]S(=O)(=O)c1csc(N)n1; 228.1
- [CH2]C(=O)OC(NC(=O)c1ccccc1)C(C)=O: [CH2-]C(=O)OC(NC(=O)c1ccccc1)C(C)=O; 236.6
- [CH2]C(=O)C(NC(=O)c1ccccc1)OC(C)=O: [CH2-]C(=O)C(NC(=O)c1ccccc1)OC(C)=O; 255.5
- CS(=O)(=O)c1csc([NH])n1: CS(=O)(=O)c1csc([NH-])n1; 271.3
- CC(=O)OC([N]C(=O)c1ccccc1)C(C)=O: CC(=O)OC([N-]C(=O)c1ccccc1)C(C)=O; 350.1